Reaction enthalpies from bond strengths, calculated (gas phase, 298.15 K, bond dissociation enthalpies in kcal/mol, machine-learned potential, ±0.6 kcal/mol)

NS(=O)(=O)c1ccccc1COc1ccccc1 + [H][H] → Cc1ccccc1S(N)(=O)=O + Oc1ccccc1
Broken: C-O in NS(=O)(=O)c1ccccc1COc1ccccc1 55.6, H-H in [H][H] 104.1
Formed: C-H in Cc1ccccc1S(N)(=O)=O 90.8, O-H in Oc1ccccc1 87.6
ΔH = 159.7 - 178.4 = -18.7 kcal/mol

CC(=O)NCC(C#N)c1ccc(C)cc1 + Cl → CC(=O)NCCl + Cc1ccc(CC#N)cc1
Broken: C-C in CC(=O)NCC(C#N)c1ccc(C)cc1 66.8, Cl-H in Cl 103.0
Formed: C-Cl in CC(=O)NCCl 77.1, C-H in Cc1ccc(CC#N)cc1 81.3
ΔH = 169.8 - 158.4 = 11.4 kcal/mol

C=C(C)c1ncccc1F + [H][H] → C=C(C)c1ccccn1 + F
Broken: C-F in C=C(C)c1ncccc1F 122.7, H-H in [H][H] 104.1
Formed: C-H in C=C(C)c1ccccn1 111.6, F-H in F 136.3
ΔH = 226.8 - 247.9 = -21.1 kcal/mol